**Enthalpies of isomers, calculated (gas phase, 298.15 K)**

C14H13FO (±0.3 kcal/mol):

isomer: enthalpy above the lowest of these (kcal/mol)
- C=CO[C@@H](/C=C\C#CC)c1ccc(F)cc1: 0.0
- C=CO[C@@H](/C=C/C#CC)c1ccc(F)cc1: 1.3

C9H19NO2Si (±0.2 kcal/mol):

- CN(C)C(=O)/C=C\[C@@H](O)[Si](C)(C)C: 0.0
- CN(C)C(=O)/C=C/[C@@H](O)[Si](C)(C)C: 0.8

C9H11ClN2OS (±0.6 kcal/mol):

- OCCNC(=S)Nc1ccc(Cl)cc1: 0.0
- COc1ccc(NC(=S)NCCl)cc1: 7.1
- COCNC(=S)Nc1ccc(Cl)cc1: 8.3
- CCO[C@@H]1C[C@@]1(Cl)Sc1cnccn1: 45.0

C12H15F3OSi (±0.7 kcal/mol):

- C[Si](C)(C)O/C=C\c1ccc(C(F)(F)F)cc1: 0.0
- C[Si](C)(C)/C=C/c1cccc(OC(F)(F)F)c1: 27.7
- C[Si](C)(C)c1cccc(/C=C\OC(F)(F)F)c1: 28.1
- FC(F)(F)c1ccc([SiH2]OCC2CCC2)cc1: 38.0
- FC(F)(F)c1ccc(CO[SiH2]C2CCC2)cc1: 39.4
- C[Si](C)(C)[C@@H]1O[C@H]1c1ccc(C(F)(F)F)cc1: 41.8

C11H9F3O2 (±0.7 kcal/mol):

- O=C1OC[C@@H](C(F)(F)F)[C@@H]1c1ccccc1: 0.0
- O=C1C[C@@H](c2ccc(C(F)(F)F)cc2)CO1: 0.4
- O=C1OCC[C@@H]1c1ccc(C(F)(F)F)cc1: 0.8
- O=C1OC[C@@H](c2ccccc2)[C@@H]1C(F)(F)F: 1.7
- O=C(O)[C@@H]1C[C@H]1c1ccc(C(F)(F)F)cc1: 8.7
- O=C(Cc1ccc(C(F)(F)F)cc1)[C@@H]1CO1: 38.0
- O=C=C(CCc1ccccc1)OC(F)(F)F: 39.0
- FC(F)(F)O[C@@H]1C=C(Oc2ccccc2)C1: 47.7
- COC(=C=O)Cc1ccc(C(F)(F)F)cc1: 49.5
- COc1ccc(C#CCOC(F)(F)F)cc1: 59.3
- FC(F)(F)c1ccc([C@@H]2O[C@H]2[C@H]2CO2)cc1: 61.3
- FC(F)(F)c1ccc([C@@H]2C=CCOO2)cc1: 84.4

C4H5ClO3 (±0.4 kcal/mol):

- CC(=O)OCC(=O)Cl: 0.0
- COC(=O)CC(=O)Cl: 3.5
- O=C(Cl)CC(=O)CO: 13.1

C13H14O (±0.2 kcal/mol):

- C=CC[C@H]1C=C[C@@H](c2ccco2)C=C1: 0.0
- C=CC[C@H]1C=C[C@H](c2ccco2)C=C1: 0.7

C12H16N2Si (±0.2 kcal/mol):

- C[Si](C)(C)[N@@]1C[C@@H]1c1ccc(C#N)cc1: 0.0
- C[Si](C)(C)[N@@]1C[C@H]1c1ccc(C#N)cc1: 3.3